**Bond lengths and angles of CC(C)[C@H]1C[C@H](N)[C@H](P(C)C)[C@@H](S)[C@@H]1C#CC(=O)O, computed (gas phase, atoms numbered as in the SMILES, hydrogens last)**

bond: length (Å)
C1-C2: 1.526
C2-C3: 1.526
C2-C4: 1.538
C4-C5: 1.523
C5-C6: 1.521
C6-N7: 1.467
C6-C8: 1.540
C8-P9: 1.878
P9-C10: 1.836
P9-C11: 1.836
C8-C12: 1.534
C12-S13: 1.825
C12-C14: 1.547
C14-C15: 1.461
C15#C16: 1.208
C16-C17: 1.442
C17=O18: 1.203
C17-O19: 1.346
C14-C4: 1.540

angle: value (degrees)
C1-C2-C3: 110.4
C1-C2-C4: 113.8
C3-C2-C4: 111.1
C2-C4-C5: 113.8
C2-C4-C14: 112.7
C5-C4-C14: 107.7
C4-C5-C6: 112.2
C5-C6-N7: 109.3
C5-C6-C8: 111.8
N7-C6-C8: 109.6
C6-C8-P9: 106.3
C6-C8-C12: 111.4
P9-C8-C12: 118.3
C8-P9-C10: 104.1